Computed electron affinities of radicals (isolated molecules, 298.15 K, ±0.6 kcal/mol)

radical                        anion                           electron affinity (kcal/mol)
[CH2]C(=O)Nc1cccc(C(=O)OCF)c1  [CH2-]C(=O)Nc1cccc(C(=O)OCF)c1  50.0
CC(=O)[N]c1cccc(C(=O)OCF)c1    CC(=O)[N-]c1cccc(C(=O)OCF)c1    69.8